**Computed vibrations (gas phase, harmonic)**

**CC(C)c1ccccc1N, C9H13N**

Frequencies (harmonic, cm-1): 82, 117, 209, 226, 262, 292, 297, 313, 350, 404, 476, 499, 515, 566, 598, 652, 729, 755, 766, 845, 867, 914, 936, 952, 979, 985, 1056, 1070, 1100, 1134, 1160, 1176, 1183, 1239, 1295, 1327, 1332, 1349, 1390, 1403, 1421, 1491, 1496, 1500, 1514, 1522, 1539, 1632, 1652, 1670, 2989, 3031, 3037, 3104, 3111, 3119, 3126, 3166, 3188, 3199, 3211, 3560, 3661
Zero-point energy: 5.501 eV
Entropy at 298.15 K (vibrations below 60 cm^-1 counted as 60): 396.6 J/(mol K)
Rotational constants (GHz): 2.076, 1.133, 0.811

**O=C(O)[C@H](N[C@@H]1CO1)[N+](=O)[O-], C4H6N2O5**

Frequencies (harmonic, cm-1): 39, 56, 63, 79, 127, 162, 250, 294, 368, 402, 490, 528, 552, 637, 648, 686, 757, 797, 815, 873, 898, 961, 989, 1096, 1152, 1158, 1171, 1216, 1246, 1281, 1310, 1326, 1370, 1402, 1450, 1528, 1563, 1631, 1845, 3113, 3131, 3160, 3209, 3568, 3770
Zero-point energy: 3.296 eV
Entropy at 298.15 K (vibrations below 60 cm^-1 counted as 60): 434.1 J/(mol K)
Rotational constants (GHz): 1.830, 0.842, 0.673